Reaction thermochemistry (calculated, gas phase, 298.15 K, from a machine-learned potential, ±0.02 eV)

| reaction | heat of reaction (eV) | Gibbs energy of reaction (eV) | log10 K |
| --- | --- | --- | --- |
| NCOCO + chlorine (ClCl) ⇌ NC(Cl)OCO + hydrogen chloride (Cl) | -1.492 | -1.473 | 24.9 |
| NCOCO + chlorine (ClCl) ⇌ NCOC(O)Cl + hydrogen chloride (Cl) | -1.481 | -1.475 | 24.9 |
| NCOCO ⇌ NCOC=O + hydrogen ([H][H]) | 0.141 | -0.240 | 4.1 |
| NCC1CCNCC1N + chlorine (ClCl) ⇌ NC(Cl)C1CCNCC1N + hydrogen chloride (Cl) | -1.619 | -1.573 | 26.6 |
| NCC1CCNCC1N + methane (C) ⇌ CC1CCNCC1N + methylamine (CN) | 0.185 | 0.099 | -1.7 |
| NCC1CCNCC1N + chlorine (ClCl) ⇌ NCC1C(N)CNCC1Cl + hydrogen chloride (Cl) | -1.405 | -1.378 | 23.3 |
| C#Cc1ncccn1 + chlorine (ClCl) ⇌ C#Cc1nccc(Cl)n1 + hydrogen chloride (Cl) | -1.315 | -1.312 | 22.2 |
| C#Cc1ncccn1 + nitric acid (O[N+](=O)[O-]) ⇌ C#Cc1ncc([N+](=O)[O-])cn1 + water (O) | -1.111 | -1.061 | 17.9 |
| C#Cc1ncccn1 + chlorine (ClCl) ⇌ C#Cc1ncc(Cl)cn1 + hydrogen chloride (Cl) | -1.185 | -1.167 | 19.7 |
| C#Cc1ncccn1 + hydrogen ([H][H]) ⇌ C=Cc1ncccn1 | -2.021 | -1.650 | 27.9 |
| C#Cc1ncccn1 + methane (C) ⇌ acetylene (C#C) + Cc1ncccn1 | 0.077 | 0.031 | -0.5 |
| C#Cc1ncccn1 + nitric acid (O[N+](=O)[O-]) ⇌ C#Cc1nccc([N+](=O)[O-])n1 + water (O) | -1.121 | -1.085 | 18.3 |
| O=[N+]([O-])C=CCOO + 3 hydrogen ([H][H]) ⇌ NC=CCOO + 2 water (O) | -4.869 | -4.666 | 78.9 |
| O=[N+]([O-])C=CCOO ⇌ O=CC=C[N+](=O)[O-] + water (O) | -2.483 | -2.957 | 50.0 |
| O=[N+]([O-])C=CCOO + hydrogen bromide (Br) ⇌ O=[N+]([O-])C(Br)CCOO | -0.671 | -0.152 | 2.6 |
| O=[N+]([O-])C=CCOO + hydrogen ([H][H]) ⇌ O=[N+]([O-])CCCOO | -1.449 | -1.022 | 17.3 |
| O=[N+]([O-])C=CCOO + hydrogen bromide (Br) ⇌ O=[N+]([O-])CC(Br)COO | -0.731 | -0.257 | 4.3 |
| O=[N+]([O-])C=CCOO + water (O) ⇌ O=[N+]([O-])CC(O)COO | -0.584 | -0.096 | 1.6 |
| O=[N+]([O-])C=CCOO + hydrogen ([H][H]) ⇌ O=[N+]([O-])C=CCO + water (O) | -3.314 | -3.413 | 57.7 |
| O=[N+]([O-])C=CCOO + methane (C) ⇌ C=C[N+](=O)[O-] + CCOO | 0.160 | 0.065 | -1.1 |
| CC(N)(C#N)CC(=O)O + chlorine (ClCl) ⇌ CC(N)(C#N)C(Cl)C(=O)O + hydrogen chloride (Cl) | -1.001 | -0.967 | 16.4 |
| CC(N)(C#N)CC(=O)O + methane (C) ⇌ ethane (CC) + N#CC(N)CC(=O)O | 0.287 | 0.234 | -4.0 |
| CC(N)(C#N)CC(=O)O ⇌ CC(C)(N)C#N + carbon dioxide (O=C=O) | -0.330 | -0.804 | 13.6 |
| CC(N)(C#N)CC(=O)O + methylamine (CN) ⇌ CNC(=O)CC(C)(N)C#N + water (O) | -0.329 | -0.304 | 5.1 |
| CC(N)(C#N)CC(=O)O + methane (C) ⇌ acetonitrile (CC#N) + CC(N)CC(=O)O | 0.057 | -0.016 | 0.3 |
| CC(N)(C#N)CC(=O)O + water (O) ⇌ CC(N)(CC(=O)O)C(N)=O | -0.972 | -0.467 | 7.9 |
| CC(N)(C#N)CC(=O)O + chlorine (ClCl) ⇌ N#CC(N)(CCl)CC(=O)O + hydrogen chloride (Cl) | -1.125 | -1.100 | 18.6 |
| CC(N)(C#N)CC(=O)O + methanol (CO) ⇌ COC(=O)CC(C)(N)C#N + water (O) | -0.228 | -0.173 | 2.9 |
| COc1cccnc1F + chlorine (ClCl) ⇌ COc1cc(Cl)cnc1F + hydrogen chloride (Cl) | -1.205 | -1.186 | 20.0 |
| COc1cccnc1F + nitric acid (O[N+](=O)[O-]) ⇌ COc1c([N+](=O)[O-])ccnc1F + water (O) | -0.941 | -0.900 | 15.2 |
| COc1cccnc1F + nitric acid (O[N+](=O)[O-]) ⇌ COc1cc([N+](=O)[O-])cnc1F + water (O) | -1.223 | -1.166 | 19.7 |
| COc1cccnc1F + chlorine (ClCl) ⇌ COc1ccc(Cl)nc1F + hydrogen chloride (Cl) | -1.266 | -1.246 | 21.1 |
| COc1cccnc1F + chlorine (ClCl) ⇌ Fc1ncccc1OCCl + hydrogen chloride (Cl) | -1.280 | -1.265 | 21.4 |
| [N-]=[N+]=CCCF + methane (C) ⇌ CCC=[N+]=[N-] + fluoromethane (CF) | 0.250 | 0.200 | -3.4 |
| [N-]=[N+]=CCCF + water (O) ⇌ OCCCF + nitrogen (N#N) | -2.532 | -2.486 | 42.0 |
| [N-]=[N+]=CCCF + chlorine (ClCl) ⇌ [N-]=[N+]=CC(Cl)CF + hydrogen chloride (Cl) | -1.278 | -1.245 | 21.0 |
| [N-]=[N+]=CCCF + chlorine (ClCl) ⇌ [N-]=[N+]=CCC(F)Cl + hydrogen chloride (Cl) | -1.367 | -1.335 | 22.6 |
| [N-]=[N+]=CCCF + methane (C) ⇌ CC=[N+]=[N-] + CCF | 0.088 | -0.011 | 0.2 |
| S=C(CS)OCCl + water (O) ⇌ OCOC(=S)CS + hydrogen chloride (Cl) | -0.154 | -0.111 | 1.9 |
| S=C(CS)OCCl + methane (C) ⇌ CC(=S)OCCl + methanethiol (CS) | 0.073 | -0.026 | 0.4 |
| S=C(CS)OCCl + chlorine (ClCl) ⇌ S=C(OCCl)C(S)Cl + hydrogen chloride (Cl) | -1.070 | -1.034 | 17.5 |
| S=C(CS)OCCl + methane (C) ⇌ CCS + S=COCCl | 0.329 | 0.243 | -4.1 |
| S=C(CS)OCCl + chlorine (ClCl) ⇌ S=C(CS)OC(Cl)Cl + hydrogen chloride (Cl) | -1.083 | -1.052 | 17.8 |
| CC(Cl)CC(=O)O + chlorine (ClCl) ⇌ CC(Cl)(Cl)CC(=O)O + hydrogen chloride (Cl) | -1.126 | -1.082 | 18.3 |
| CC(Cl)CC(=O)O + methane (C) ⇌ propionic acid (CCC(=O)O) + chloroethane (CCCl) | 0.194 | 0.086 | -1.5 |
| CC(Cl)CC(=O)O + chlorine (ClCl) ⇌ O=C(O)CC(Cl)CCl + hydrogen chloride (Cl) | -1.172 | -1.151 | 19.5 |
| CC(Cl)CC(=O)O ⇌ CC(C)Cl + carbon dioxide (O=C=O) | -0.334 | -0.788 | 13.3 |
| CC(Cl)CC(=O)O + methane (C) ⇌ ethane (CC) + O=C(O)CCCl | 0.259 | 0.199 | -3.4 |
| CC(Cl)CC(=O)O ⇌ C=CCC(=O)O + hydrogen chloride (Cl) | 0.776 | 0.298 | -5.0 |
| CC(Cl)CC(=O)O + water (O) ⇌ CC(O)CC(=O)O + hydrogen chloride (Cl) | 0.102 | 0.140 | -2.4 |
| CC(Cl)CC(=O)O + methanol (CO) ⇌ COC(=O)CC(C)Cl + water (O) | -0.219 | -0.167 | 2.8 |
| O=CCP(=O)(O)O + methanol (CO) ⇌ COC(O)CP(=O)(O)O | -0.777 | -0.174 | 2.9 |
| O=CCP(=O)(O)O + hydrogen ([H][H]) ⇌ O=P(O)(O)CCO | -0.829 | -0.434 | 7.3 |
| O=CCP(=O)(O)O + water (O) ⇌ O=P(O)(O)CC(O)O | -0.434 | 0.101 | -1.7 |
| O=CCP(=O)(O)O + hydrogen peroxide (OO) ⇌ O=C(O)CP(=O)(O)O + water (O) | -3.854 | -3.788 | 64.0 |
| O=CCP(=O)(O)O + chlorine (ClCl) ⇌ O=CC(Cl)P(=O)(O)O + hydrogen chloride (Cl) | -0.992 | -0.959 | 16.2 |
| O=CCP(=O)(O)O + hydrogen cyanide (C#N) ⇌ N#CC(O)CP(=O)(O)O | -0.697 | -0.195 | 3.3 |
| O=CCP(=O)(O)O + methylamine (CN) ⇌ CN=CCP(=O)(O)O + water (O) | -0.365 | -0.296 | 5.0 |
| O=CCP(=O)(O)O + methane (C) ⇌ formaldehyde (C=O) + CCP(=O)(O)O | 0.428 | 0.330 | -5.6 |
| 2-vinylfuran (C=Cc1ccco1) + hydrogen chloride (Cl) ⇌ ClCCc1ccco1 | -0.503 | -0.073 | 1.2 |
| 2-vinylfuran (C=Cc1ccco1) + chlorine (ClCl) ⇌ C=Cc1occc1Cl + hydrogen chloride (Cl) | -1.159 | -1.142 | 19.3 |
| 2-vinylfuran (C=Cc1ccco1) + chlorine (ClCl) ⇌ C=Cc1ccc(Cl)o1 + hydrogen chloride (Cl) | -1.155 | -1.138 | 19.2 |
| 2-vinylfuran (C=Cc1ccco1) + hydrogen chloride (Cl) ⇌ CC(Cl)c1ccco1 | -0.530 | -0.082 | 1.4 |
| 2-vinylfuran (C=Cc1ccco1) + nitric acid (O[N+](=O)[O-]) ⇌ C=Cc1ccc([N+](=O)[O-])o1 + water (O) | -1.120 | -1.066 | 18.0 |
| 2-vinylfuran (C=Cc1ccco1) + 1,3-butadiene (C=CC=C) ⇌ C1=CCC(c2ccco2)CC1 | -1.589 | -0.964 | 16.3 |
| 2-vinylfuran (C=Cc1ccco1) + nitric acid (O[N+](=O)[O-]) ⇌ C=Cc1cc([N+](=O)[O-])co1 + water (O) | -1.177 | -1.126 | 19.0 |
| 2-vinylfuran (C=Cc1ccco1) + methane (C) ⇌ ethylene (C=C) + 2-methylfuran (Cc1ccco1) | 0.323 | 0.269 | -4.6 |
| NCC(=O)C(=O)O + hydrogen cyanide (C#N) ⇌ N#CC(O)(CN)C(=O)O | -0.706 | -0.158 | 2.7 |
| NCC(=O)C(=O)O + methane (C) ⇌ pyruvic acid (CC(=O)C(=O)O) + methylamine (CN) | 0.165 | 0.087 | -1.5 |
| NCC(=O)C(=O)O + methylamine (CN) ⇌ CNC(=O)C(=O)CN + water (O) | -0.494 | -0.485 | 8.2 |
| NCC(=O)C(=O)O + hydrogen ([H][H]) ⇌ NCC(O)C(=O)O | -0.985 | -0.545 | 9.2 |
| NCC(=O)C(=O)O + hydroxylamine (NO) ⇌ NCC(=NO)C(=O)O + water (O) | -0.618 | -0.475 | 8.0 |
| NCC(=O)C(=O)O + methanol (CO) ⇌ COC(O)(CN)C(=O)O | -0.615 | -0.017 | 0.3 |
| NCC(=O)C(=O)O + methanol (CO) ⇌ COC(=O)C(=O)CN + water (O) | -0.145 | -0.106 | 1.8 |
| NCC(=O)C(=O)O + chlorine (ClCl) ⇌ NC(Cl)C(=O)C(=O)O + hydrogen chloride (Cl) | -1.337 | -1.292 | 21.8 |